**Conformers, computed (gas phase, atoms numbered as in the SMILES, hydrogens last, machine-learned potential, ±0.4 kJ/mol)**

**C=C[C@@H]1CCC[C@@H](Cc2ccccc2)N1**

conformer: shape, energy above the lowest (kJ/mol)
1: C1-C2-C3-C4 138°; C6-C7-C8-C9 -175°; C7-C8-C9-C10 77°; C2 on C3 axial; C8 on C7 equatorial, 0.00
2: C1-C2-C3-C4 -14°; C6-C7-C8-C9 -176°; C7-C8-C9-C10 -102°; C2 on C3 axial; C8 on C7 equatorial, 4.02
3: C1-C2-C3-C4 136°; C6-C7-C8-C9 -65°; C7-C8-C9-C10 104°; C2 on C3 axial; C8 on C7 equatorial, 6.58
4: C1-C2-C3-C4 -11°; C6-C7-C8-C9 -64°; C7-C8-C9-C10 105°; C2 on C3 axial; C8 on C7 equatorial, 9.17
5: C1-C2-C3-C4 136°; C6-C7-C8-C9 50°; C7-C8-C9-C10 76°; C2 on C3 axial; C8 on C7 equatorial, 12.17

**C=C[C@@H]1CCC[C@H](Cc2ccccc2)N1**

1: C1-C2-C3-C4 112°; C6-C7-C8-C9 178°; C7-C8-C9-C10 98°; C2 on C3 equatorial; C8 on C7 equatorial, 0.00
2: C1-C2-C3-C4 111°; C6-C7-C8-C9 65°; C7-C8-C9-C10 -104°; C2 on C3 equatorial; C8 on C7 equatorial, 4.65
3: C1-C2-C3-C4 -7°; C6-C7-C8-C9 177°; C7-C8-C9-C10 99°; C2 on C3 equatorial; C8 on C7 equatorial, 5.66
4: C1-C2-C3-C4 131°; C6-C7-C8-C9 -64°; C7-C8-C9-C10 93°; C2 on C3 equatorial; C8 on C7 equatorial, 7.33
5: C1-C2-C3-C4 -2°; C6-C7-C8-C9 63°; C7-C8-C9-C10 75°; C2 on C3 equatorial; C8 on C7 equatorial, 9.62

**Sc1cccc(NCCc2ccccc2)c1**

1: H17-S1-C2-C3 5°; C5-C6-N7-C8 -156°; C6-N7-C8-C9 63°; N7-C8-C9-C10 59°; C8-C9-C10-C11 85°, 0.00
2: H17-S1-C2-C3 2°; C5-C6-N7-C8 28°; C6-N7-C8-C9 62°; N7-C8-C9-C10 58°; C8-C9-C10-C11 85°, 0.25
3: H17-S1-C2-C3 171°; C5-C6-N7-C8 27°; C6-N7-C8-C9 62°; N7-C8-C9-C10 58°; C8-C9-C10-C11 85°, 0.65
4: H17-S1-C2-C3 -174°; C5-C6-N7-C8 -155°; C6-N7-C8-C9 62°; N7-C8-C9-C10 56°; C8-C9-C10-C11 82°, 0.84
5: H17-S1-C2-C3 7°; C5-C6-N7-C8 -162°; C6-N7-C8-C9 174°; N7-C8-C9-C10 -60°; C8-C9-C10-C11 104°, 2.39

**CC(=O)O[C@@H](O)[C@@H](O)CCl**

1: C1-C2-O4-C5 177°; C2-O4-C5-O6 66°; O4-C5-O6-H15 -69°; O4-C5-C7-O8 -68°; C5-C7-O8-H17 -43°; hydrogen bond O6-H···O3 2.11 Å; hydrogen bond O8-H···O6 2.18 Å, 0.00
2: C1-C2-O4-C5 178°; C2-O4-C5-O6 67°; O4-C5-O6-H15 -71°; O4-C5-C7-O8 62°; C5-C7-O8-H17 78°; hydrogen bond O6-H···O3 2.15 Å, 2.11
3: C1-C2-O4-C5 177°; C2-O4-C5-O6 67°; O4-C5-O6-H15 -69°; O4-C5-C7-O8 67°; C5-C7-O8-H17 176°; hydrogen bond O6-H···O3 2.13 Å, 2.65
4: C1-C2-O4-C5 167°; C2-O4-C5-O6 -63°; O4-C5-O6-H15 102°; O4-C5-C7-O8 -91°; C5-C7-O8-H17 59°; hydrogen bond O6-H···O8 2.06 Å; hydrogen bond O8-H···O3 1.80 Å, 3.80
5: C1-C2-O4-C5 178°; C2-O4-C5-O6 67°; O4-C5-O6-H15 -74°; O4-C5-C7-O8 174°; C5-C7-O8-H17 56°; hydrogen bond O6-H···O3 2.18 Å, 5.87

**CC(=O)O[C@@H](O)[C@H](O)CCl**

1: C1-C2-O4-C5 177°; C2-O4-C5-O6 65°; O4-C5-O6-H15 -69°; O4-C5-C7-O8 -70°; C5-C7-O8-H17 -38°; hydrogen bond O6-H···O3 2.10 Å; hydrogen bond O8-H···O6 2.14 Å, 0.00
2: C1-C2-O4-C5 176°; C2-O4-C5-O6 68°; O4-C5-O6-H15 -74°; O4-C5-C7-O8 -180°; C5-C7-O8-H17 48°; hydrogen bond O6-H···O3 2.19 Å, 0.74
3: C1-C2-O4-C5 179°; C2-O4-C5-O6 66°; O4-C5-O6-H15 -74°; O4-C5-C7-O8 -177°; C5-C7-O8-H17 54°; hydrogen bond O6-H···O3 2.18 Å, 5.21
4: C1-C2-O4-C5 178°; C2-O4-C5-O6 68°; O4-C5-O6-H15 -75°; O4-C5-C7-O8 172°; C5-C7-O8-H17 -75°; hydrogen bond O6-H···O3 2.21 Å, 6.93
5: C1-C2-O4-C5 -177°; C2-O4-C5-O6 156°; O4-C5-O6-H15 77°; O4-C5-C7-O8 -72°; C5-C7-O8-H17 -169°; hydrogen bond O6-H···O8 2.10 Å, 8.03

**CC(=O)[C@@](C#N)(NC(=O)c1n[nH]c(CN)n1)n1cc(C#N)nc1C**

1: C1-C2-C4-C5 56°; C2-C4-N7-C8 -175°; C4-N7-C8-O9 1°; N7-C8-C10-N11 -179°; N12-C13-C14-N15 -19°, 0.00
2: C1-C2-C4-C5 55°; C2-C4-N7-C8 -176°; C4-N7-C8-O9 3°; N7-C8-C10-N11 2°; N12-C13-C14-N15 19°, 2.97
3: C1-C2-C4-C5 22°; C2-C4-N7-C8 -53°; C4-N7-C8-O9 -10°; N7-C8-C10-N11 176°; N12-C13-C14-N15 18°, 11.63
4: C1-C2-C4-C5 67°; C2-C4-N7-C8 -171°; C4-N7-C8-O9 -4°; N7-C8-C10-N11 -1°; N12-C13-C14-N15 -175°, 13.32
5: C1-C2-C4-C5 66°; C2-C4-N7-C8 -172°; C4-N7-C8-O9 -3°; N7-C8-C10-N11 -180°; N12-C13-C14-N15 91°, 19.75